## Geometry and vibrations of CP(C)[C@H]1[C@H](C(N)=O)NCC[C@H]1S(=O)(=O)c1nnsn1, C9H16N5O3PS2, computed (gas phase, Å, at the energy minimum)

Frequencies (harmonic, cm-1): 13, 30, 45, 56, 66, 84, 104, 118, 148, 155, 178, 200, 205, 228, 229, 252, 275, 278, 285, 310, 316, 320, 345, 362, 410, 481, 492, 523, 548, 557, 561, 586, 633, 648, 681, 691, 721, 730, 733, 742, 779, 811, 835, 840, 844, 870, 880, 904, 924, 946, 972, 984, 990, 1012, 1050, 1082, 1098, 1135, 1161, 1176, 1180, 1195, 1239, 1258, 1269, 1289, 1311, 1320, 1324, 1330, 1338, 1357, 1377, 1394, 1400, 1402, 1427, 1462, 1476, 1479, 1484, 1495, 1501, 1504, 1594, 1765, 3023, 3035, 3036, 3045, 3050, 3069, 3080, 3100, 3110, 3112, 3117, 3125, 3167, 3518, 3589, 3737
Zero-point energy: 722 kJ/mol
Entropy at 298.15 K (vibrations below 60 cm^-1 counted as 60): 623.3 J/(mol K)
Rotational constants (GHz): 0.428, 0.197, 0.159

36
C9H16N5O3PS2
C -2.6986 1.4685 -1.7682
P -2.2130 0.6833 -0.1724
C -3.1970 -0.8525 -0.3830
C -0.4911 0.1032 -0.6551
C 0.3234 1.3084 -1.1676
C 1.5806 0.8492 -1.9219
N 2.5236 1.8088 -2.0413
O 1.6759 -0.2605 -2.4111
N 0.6726 2.2958 -0.1482
C 1.3496 1.7004 1.0048
C 0.6260 0.4937 1.5968
C 0.3540 -0.5072 0.4793
S -0.3508 -2.0055 1.1232
O -0.6663 -2.8904 0.0457
O -1.3215 -1.7110 2.1312
C 1.0537 -2.7326 1.9733
N 2.3403 -2.4166 1.6457
N 3.1767 -3.1162 2.3499
S 2.3281 -4.1146 3.3541
N 0.8528 -3.6447 2.8993
H -3.7843 1.5626 -1.7588
H -2.4101 0.8674 -2.6328
H -2.2881 2.4714 -1.8702
H -2.9195 -1.3930 -1.2884
H -4.2429 -0.5522 -0.4517
H -3.0897 -1.5081 0.4753
H -0.5688 -0.6238 -1.4662
H -0.2616 1.8279 -1.9273
H 2.4021 2.6744 -1.5471
H 3.3702 1.5973 -2.5349
H -0.1725 2.7582 0.1639
H 1.4738 2.4747 1.7601
H 2.3491 1.3947 0.6850
H 1.2483 0.0454 2.3736
H -0.3181 0.7934 2.0515
H 1.2931 -0.8502 0.0335